Conformers, calculated (gas phase, atoms numbered as in the SMILES, hydrogens last, ±0.4 kJ/mol)

COc1cc(/N=C\[C@H]2C[C@H](C)C[C@@H](/C=N/O)C2)cc2ccccc12

| conformer | shape | energy above the lowest (kJ/mol) |
| --- | --- | --- |
| 1 | C1-O2-C3-C4 0°; C4-C5-N6-C7 106°; N6-C7-C8-C9 112°; C12-C13-C14-N15 -118°; C14-N15-O16-H41 -179°; C7 on C8 equatorial; C11 on C10 axial; C14 on C13 equatorial | 0.00 |
| 2 | C1-O2-C3-C4 0°; C4-C5-N6-C7 -103°; N6-C7-C8-C9 125°; C12-C13-C14-N15 5°; C14-N15-O16-H41 180°; C7 on C8 equatorial; C11 on C10 axial; C14 on C13 equatorial | 2.16 |
| 3 | C1-O2-C3-C4 0°; C4-C5-N6-C7 95°; N6-C7-C8-C9 128°; C12-C13-C14-N15 4°; C14-N15-O16-H41 180°; C7 on C8 equatorial; C11 on C10 axial; C14 on C13 equatorial | 2.76 |
| 4 | C1-O2-C3-C4 -1°; C4-C5-N6-C7 116°; N6-C7-C8-C9 173°; C12-C13-C14-N15 -5°; C14-N15-O16-H41 -179°; C7 on C8 axial; C11 on C10 equatorial; C14 on C13 axial | 6.71 |
| 5 | C1-O2-C3-C4 0°; C4-C5-N6-C7 -92°; N6-C7-C8-C9 140°; C12-C13-C14-N15 -7°; C14-N15-O16-H41 -180°; C7 on C8 axial; C11 on C10 equatorial; C14 on C13 axial | 8.49 |

C[C@H](C[N+](=O)[O-])CC(C)(C)C

| conformer | shape | energy above the lowest (kJ/mol) |
| --- | --- | --- |
| 1 | C1-C2-C3-N4 172°; C2-C3-N4-O5 -69°; C1-C2-C7-C8 -103°; C2-C7-C8-C9 175° | 0.00 |
| 2 | C1-C2-C3-N4 64°; C2-C3-N4-O5 65°; C1-C2-C7-C8 -138°; C2-C7-C8-C9 -55° | 1.09 |
| 3 | C1-C2-C3-N4 55°; C2-C3-N4-O5 -113°; C1-C2-C7-C8 -174°; C2-C7-C8-C9 159° | 5.07 |
| 4 | C1-C2-C3-N4 60°; C2-C3-N4-O5 63°; C1-C2-C7-C8 -64°; C2-C7-C8-C9 82° | 5.10 |
| 5 | C1-C2-C3-N4 -66°; C2-C3-N4-O5 -94°; C1-C2-C7-C8 -146°; C2-C7-C8-C9 67° | 5.26 |

CC#CCC=C=CC(C)(C)C

| conformer | shape | energy above the lowest (kJ/mol) |
| --- | --- | --- |
| 1 | C3-C4-C5-C6 120°; C6-C7-C8-C9 -120° | 0.00 |
| 2 | C3-C4-C5-C6 -120°; C6-C7-C8-C9 -121° | 0.03 |
| 3 | C3-C4-C5-C6 -117°; C6-C7-C8-C9 -1° | 0.04 |
| 4 | C3-C4-C5-C6 116°; C6-C7-C8-C9 123° | 0.09 |

O=S(=O)(Nc1cc[nH]c1)[C@]12CCCCC[C@H]1NOC2

| conformer | shape | energy above the lowest (kJ/mol) |
| --- | --- | --- |
| 1 | O1-S2-N4-C5 171°; S2-N4-C5-C6 -62°; O1-S2-C10-C11 -57° | 0.00 |
| 2 | O1-S2-N4-C5 -24°; S2-N4-C5-C6 -139°; O1-S2-C10-C11 62° | 4.09 |
| 3 | O1-S2-N4-C5 164°; S2-N4-C5-C6 -60°; O1-S2-C10-C11 -64° | 5.70 |
| 4 | O1-S2-N4-C5 -56°; S2-N4-C5-C6 49°; O1-S2-C10-C11 170° | 6.90 |
| 5 | O1-S2-N4-C5 -22°; S2-N4-C5-C6 47°; O1-S2-C10-C11 61° | 7.28 |

O=S(=O)(Nc1cc[nH]c1)[C@]12CCCCC[C@@H]1NOC2

| conformer | shape | energy above the lowest (kJ/mol) |
| --- | --- | --- |
| 1 | O1-S2-N4-C5 -46°; S2-N4-C5-C6 -124°; O1-S2-C10-C11 49°; hydrogen bond N17-H···O3 2.28 Å | 0.00 |
| 2 | O1-S2-N4-C5 -49°; S2-N4-C5-C6 55°; O1-S2-C10-C11 48°; hydrogen bond N17-H···O3 2.29 Å | 3.71 |
| 3 | O1-S2-N4-C5 24°; S2-N4-C5-C6 -52°; O1-S2-C10-C11 -178° | 4.38 |
| 4 | O1-S2-N4-C5 150°; S2-N4-C5-C6 -170°; O1-S2-C10-C11 43°; hydrogen bond N17-H···O3 2.14 Å | 9.59 |
| 5 | O1-S2-N4-C5 71°; S2-N4-C5-C6 -88°; O1-S2-C10-C11 -63°; hydrogen bond N4-H···O18 2.19 Å | 15.84 |

CC(=O)[C@H]1C[C@H]1c1ccc(F)cc1

| conformer | shape | energy above the lowest (kJ/mol) |
| --- | --- | --- |
| 1 | C1-C2-C4-C5 178°; C5-C6-C7-C8 -177° | 0.00 |
| 2 | C1-C2-C4-C5 168°; C5-C6-C7-C8 -25° | 1.07 |
| 3 | C1-C2-C4-C5 -9°; C5-C6-C7-C8 -46° | 5.36 |